# Geometry (computed, isolated molecules, Å, at the energy minimum)

## CC(=O)C/C=C/C=C/c1ccc(C(F)(F)F)cc1, C14H13F3O

Rotational constants (GHz): 1.692, 0.095, 0.092

31
C14H13F3O
H 1.3894 -0.4704 -4.4423
C 0.7411 -0.0835 4.2569
F 0.1435 -1.4610 -6.5681
C 0.9277 -0.1530 2.7799
H 1.2346 0.3290 6.9384
H 0.2866 1.7229 6.4501
C 0.1045 -0.2090 0.4667
H -2.9493 -0.2190 -2.1074
C -1.9672 -0.3473 -4.0051
H 2.0177 1.9263 6.7970
F -0.1966 0.6576 -6.6755
H 1.9481 -0.2092 2.4202
C 1.2717 1.2610 6.3748
H 1.0286 -1.0302 4.7296
H 1.3327 -0.3288 -1.9968
C 0.4408 -0.4125 -3.9274
O 2.4600 1.5777 4.3346
C -0.8201 -0.2658 -1.8646
H -0.3080 0.0732 4.5164
H -2.8865 -0.3529 -4.5708
C -0.0830 -0.1340 1.9002
C -0.7467 -0.4201 -4.6592
C -1.9968 -0.2719 -2.6177
F -1.8675 -0.6994 -6.7124
H 1.1279 -0.2848 0.1174
C 0.4031 -0.3352 -2.5473
H -1.9249 -0.1163 -0.0117
C -0.6735 -0.4829 -6.1537
H -1.1052 -0.0593 2.2590
C -0.9171 -0.1906 -0.4076
C 1.5846 0.9893 4.9263

## CC(=O)C/C=C/C=C\c1ccc(C(F)(F)F)cc1, C14H13F3O

Rotational constants (GHz): 0.804, 0.133, 0.120

31
C14H13F3O
C 0.6664 1.3574 0.5295
H 2.8059 0.3341 5.1919
C 1.9057 1.0409 2.6747
C -1.5393 -2.2081 -2.7747
C 1.4167 1.8521 1.5237
H 1.0580 -0.4620 -1.4926
F -0.9074 -4.2282 -3.7978
C -1.9020 -3.6141 -3.1438
H -0.8941 2.5373 -2.3098
F -2.9853 -3.6703 -3.9236
C -2.4503 -1.1726 -2.9415
C -0.2787 -1.9526 -2.2436
C -2.0971 0.1171 -2.5692
H 1.5091 0.0242 2.6404
O 1.1898 2.7965 4.1321
C 0.0650 -0.6626 -1.8683
H 0.3468 3.2486 -0.4504
H -3.4233 -1.3707 -3.3651
H 1.6780 1.3432 6.1370
H 0.4358 -2.7572 -2.1414
C 0.1741 2.1838 -0.5579
H 2.9971 0.9405 2.6433
H 0.3836 0.3112 0.5481
C -0.5143 1.7749 -1.6401
C -0.8454 0.3915 -2.0103
C 1.5849 1.6580 4.0267
F -2.1620 -4.3598 -2.0583
H 1.0935 -0.0520 5.2022
C 1.8081 0.7716 5.2239
H -2.8029 0.9251 -2.7057
H 1.6834 2.9022 1.5207

## CC(=O)C/C=C\C=C/c1ccc(C(F)(F)F)cc1, C14H13F3O

Rotational constants (GHz): 0.723, 0.276, 0.232

31
C14H13F3O
C 1.6454 1.9190 0.6610
C 0.8482 -1.5094 1.9548
C -0.6202 0.3665 1.1099
C 0.2671 3.7796 -0.2594
H -1.9561 -3.3178 1.7026
H 0.4262 -3.4709 2.4218
H -0.4177 0.8758 -3.0626
H 0.7640 0.4641 -1.7979
C 0.0815 -2.6098 1.8581
C 0.0616 0.0603 -2.5299
H 0.6334 -0.5594 -3.2215
H 1.7631 -1.6129 2.5278
C -0.7497 1.6489 0.5928
H 2.7473 0.2500 1.4195
C 0.6402 -0.1652 1.3971
F 1.1125 4.6558 0.2977
O -2.1388 -0.4649 -1.7771
C -0.9680 -0.7708 -1.8145
C 1.7667 0.6392 1.1794
H -2.3877 -2.8785 -0.5609
H 2.5232 2.5267 0.4935
F 0.5636 3.7427 -1.5697
F -0.9627 4.2866 -0.1528
H 0.5238 -1.8446 -0.7064
C -1.4117 -2.6196 -0.1725
H -1.5060 -0.2260 1.2821
C 0.3820 2.4218 0.3632
C -1.1726 -2.8371 1.1263
C -0.4501 -2.0399 -1.1539
H -1.7295 2.0401 0.3626
H -0.2791 -2.7505 -1.9711

## CC(=O)C/C=C\C=C\c1ccc(C(F)(F)F)cc1, C14H13F3O

Rotational constants (GHz): 1.006, 0.140, 0.129

31
C14H13F3O
F -3.7294 -1.3050 4.4848
H -1.3216 -2.2771 2.5743
H 4.3811 2.0269 -1.2083
C 0.2822 0.6241 -1.2396
O 3.1096 -0.5716 -0.0294
H 0.4563 2.3146 -2.5817
H -3.4642 1.3150 -0.0463
C -3.1272 -1.1727 2.2147
C -3.8951 -1.8852 3.2857
C -0.9254 0.9537 -0.7460
H 3.8080 -0.2064 -3.0642
H -0.0164 -1.0520 0.8966
C -3.7305 -0.1581 1.4832
H 0.7910 -0.2577 -0.8719
C -2.9939 0.5270 0.5267
H -4.7675 0.0903 1.6549
H 2.3780 -0.9827 -2.3729
C -1.7889 -1.4931 1.9963
C -1.0592 -0.8058 1.0410
C 2.1743 1.1325 -2.7470
C 2.9855 -0.0795 -2.3598
H 2.6058 1.8113 -3.4706
C 3.5531 0.0704 -0.9565
H -1.4231 1.8362 -1.1356
H 5.5496 0.7194 -1.3221
C 0.9642 1.4210 -2.2371
C 4.6680 1.0660 -0.7814
C -1.6540 0.2116 0.2823
F -3.5054 -3.1582 3.4183
F -5.2101 -1.8938 3.0405
H 4.9051 1.1789 0.2714

## CC(=O)C/C=C/C=C/c1ccc(C)cc1, C14H16O

Rotational constants (GHz): 2.230, 0.156, 0.152

31
C14H16O
C 4.5378 2.6443 0.8349
H 0.3396 -0.7962 -1.6337
H 1.7209 2.7901 0.8509
C 5.2195 1.3052 0.9243
C -3.2387 -2.5260 -1.1045
C 1.6586 1.2397 -0.5630
H 3.9589 2.3263 -1.2182
C -2.2609 -0.5895 0.6190
H -4.0542 -0.9000 1.7361
C -1.4963 -0.9459 -0.5005
H 4.4824 0.5063 0.8405
H -3.6111 -3.2814 -1.7843
C -5.3279 -2.8068 0.2850
H -1.4319 -2.2250 -2.2185
C -3.9984 -2.1675 0.0040
H -5.5837 -3.5333 -0.4835
C -2.0069 -1.9284 -1.3505
H -5.3183 -3.3204 1.2465
C -3.4843 -1.1898 0.8623
H -6.1202 -2.0592 0.3220
H 5.7638 1.2224 1.8594
H 2.1752 0.7449 -1.3803
C 0.3644 0.7095 -0.1894
H 5.9097 1.1983 0.0864
C 3.5816 2.8394 -0.3328
O 4.7068 3.5164 1.6570
H -1.8927 0.1553 1.3109
H 3.5221 3.9095 -0.5291
C 2.2340 2.2948 0.0331
C -0.2015 -0.3417 -0.8091
H -0.1484 1.2085 0.6252